## Effects of one substituent, computed (isolated molecules, 298.15 K, from a machine-learned potential, ±0.5 kcal/mol)

### Bond dissociation enthalpy

substituent	molecule	product	bond dissociation enthalpy (kcal/mol)
trimethylsilyl	CN(C)c1ccc([Si](C)(C)C)cc1	CN(C)c1[c]cc([Si](C)(C)C)cc1 + [H]	110.8
dimethylamino	CN(C)c1ccc(N(C)C)cc1	CN(C)c1[c]cc(N(C)C)cc1 + [H]	110.8
cyclopropyl	CN(C)c1ccc(C2CC2)cc1	CN(C)c1[c]cc(C2CC2)cc1 + [H]	111.0
hydroxymethyl	CN(C)c1ccc(CO)cc1	CN(C)c1[c]cc(CO)cc1 + [H]	111.0
acetamido	CC(=O)Nc1ccc(N(C)C)cc1	CC(=O)Nc1c[c]c(N(C)C)cc1 + [H]	111.1
mercapto	CN(C)c1ccc(S)cc1	CN(C)c1[c]cc(S)cc1 + [H]	111.2
propynyl	CC#Cc1ccc(N(C)C)cc1	CC#Cc1c[c]c(N(C)C)cc1 + [H]	111.2
bromo	CN(C)c1ccc(Br)cc1	CN(C)c1[c]cc(Br)cc1 + [H]	111.3
dimethoxyphosphoryl	COP(=O)(OC)c1ccc(N(C)C)cc1	COP(=O)(OC)c1c[c]c(N(C)C)cc1 + [H]	111.4
methylsulfonyloxy	CN(C)c1ccc(OS(C)(=O)=O)cc1	CN(C)c1[c]cc(OS(C)(=O)=O)cc1 + [H]	111.6
nitroamino	CN(C)c1ccc(N[N+](=O)[O-])cc1	CN(C)c1[c]cc(N[N+](=O)[O-])cc1 + [H]	111.6
nitrooxy	CN(C)c1ccc(O[N+](=O)[O-])cc1	CN(C)c1[c]cc(O[N+](=O)[O-])cc1 + [H]	111.7
nitro	CN(C)c1ccc([N+](=O)[O-])cc1	CN(C)c1[c]cc([N+](=O)[O-])cc1 + [H]	112.0

### Deprotonation enthalpy

substituent	molecule	product	deprotonation enthalpy (kcal/mol)
carboxy	CC(=O)C(O)C(=O)OCC(=O)O	CC(=O)C([O-])C(=O)OCC(=O)O	347.7
carbamoyl	CC(=O)C(O)C(=O)OCC(N)=O	CC(=O)C([O-])C(=O)OCC(N)=O	349.5
methylsulfonyl	CC(=O)C(O)C(=O)OCS(C)(=O)=O	CC(=O)C([O-])C(=O)OCS(C)(=O)=O	351.7
methoxy	COCOC(=O)C(O)C(C)=O	COCOC(=O)C([O-])C(C)=O	354.5
hydroxy	CC(=O)C(O)C(=O)OCO	CC(=O)C([O-])C(=O)OCO	354.7
hydroxymethyl	CC(=O)C(O)C(=O)OCCO	CC(=O)C([O-])C(=O)OCCO	354.7
acetyl	CC(=O)COC(=O)C(O)C(C)=O	CC(=O)COC(=O)C([O-])C(C)=O	355.0
mercapto	CC(=O)C(O)C(=O)OCS	CC(=O)C([O-])C(=O)OCS	355.4
formyl	CC(=O)C(O)C(=O)OCC=O	CC(=O)C([O-])C(=O)OCC=O	355.4
acetoxy	CC(=O)OCOC(=O)C(O)C(C)=O	CC(=O)OCOC(=O)C([O-])C(C)=O	355.5
tert-butyl	CC(=O)C(O)C(=O)OCC(C)(C)C	CC(=O)C([O-])C(=O)OCC(C)(C)C	356.1
ethynyl	C#CCOC(=O)C(O)C(C)=O	C#CCOC(=O)C([O-])C(C)=O	356.5
methylthio	CSCOC(=O)C(O)C(C)=O	CSCOC(=O)C([O-])C(C)=O	357.2
amino	CC(=O)C(O)C(=O)OCN	CC(=O)C([O-])C(=O)OCN	358.3
methoxycarbonyl	COC(=O)COC(=O)C(O)C(C)=O	COC(=O)COC(=O)C([O-])C(C)=O	358.5
dimethylamino	CC(=O)C(O)C(=O)OCN(C)C	CC(=O)C([O-])C(=O)OCN(C)C	358.8
methyl	CCOC(=O)C(O)C(C)=O	CCOC(=O)C([O-])C(C)=O	359.1
phenyl	CC(=O)C(O)C(=O)OCc1ccccc1	CC(=O)C([O-])C(=O)OCc1ccccc1	359.1
isopropyl	CC(=O)C(O)C(=O)OCC(C)C	CC(=O)C([O-])C(=O)OCC(C)C	359.8
cyclopropyl	CC(=O)C(O)C(=O)OCC1CC1	CC(=O)C([O-])C(=O)OCC1CC1	359.9

### Proton affinity

substituent	molecule	product	proton affinity (kcal/mol)
nitro	O=C(O)c1ccc([N+](=O)[O-])nn1	O=C(O)c1ccc([N+](=O)[O-])n[nH+]1	201.7
cyano	N#Cc1ccc(C(=O)O)nn1	N#Cc1ccc(C(=O)O)[nH+]n1	202.9
trifluoromethyl	O=C(O)c1ccc(C(F)(F)F)nn1	O=C(O)c1ccc(C(F)(F)F)n[nH+]1	205.7
methylsulfonyl	CS(=O)(=O)c1ccc(C(=O)O)nn1	CS(=O)(=O)c1ccc(C(=O)O)[nH+]n1	206.8
fluoro	O=C(O)c1ccc(F)nn1	O=C(O)c1ccc(F)n[nH+]1	207.6
formyl	O=Cc1ccc(C(=O)O)nn1	O=Cc1ccc(C(=O)O)[nH+]n1	208.5
chloro	O=C(O)c1ccc(Cl)nn1	O=C(O)c1ccc(Cl)n[nH+]1	209.7
bromo	O=C(O)c1ccc(Br)nn1	O=C(O)c1ccc(Br)n[nH+]1	210.4
carbamoyl	NC(=O)c1ccc(C(=O)O)nn1	NC(=O)c1ccc(C(=O)O)[nH+]n1	210.6
acetyl	CC(=O)c1ccc(C(=O)O)nn1	CC(=O)c1ccc(C(=O)O)[nH+]n1	211.4
methoxycarbonyl	COC(=O)c1ccc(C(=O)O)nn1	COC(=O)c1ccc(C(=O)O)[nH+]n1	213.2
hydroxy	O=C(O)c1ccc(O)nn1	O=C(O)c1ccc(O)n[nH+]1	213.5
mercapto	O=C(O)c1ccc(S)nn1	O=C(O)c1ccc(S)n[nH+]1	214.4
hydroxymethyl	O=C(O)c1ccc(CO)nn1	O=C(O)c1ccc(CO)n[nH+]1	217.1
methoxy	COc1ccc(C(=O)O)nn1	COc1ccc(C(=O)O)[nH+]n1	217.6
isopropyl	CC(C)c1ccc(C(=O)O)nn1	CC(C)c1ccc(C(=O)O)[nH+]n1	219.1
aminomethyl	NCc1ccc(C(=O)O)nn1	NCc1ccc(C(=O)O)[nH+]n1	219.5
phenyl	O=C(O)c1ccc(-c2ccccc2)nn1	O=C(O)c1ccc(-c2ccccc2)n[nH+]1	219.7
tert-butyl	CC(C)(C)c1ccc(C(=O)O)nn1	CC(C)(C)c1ccc(C(=O)O)[nH+]n1	219.7
amino	Nc1ccc(C(=O)O)nn1	Nc1ccc(C(=O)O)[nH+]n1	221.3